Calculated geometry and vibrations (isolated molecules, Å, at the energy minimum)

**O=C(O)C(F)(F)c1nnsn1, C3HF2N3O2S**

12
C3HF2N3O2S
F -0.733 1.379 -1.238
C 0.040 0.388 -0.758
C -0.807 -0.624 -0.033
H 2.688 1.952 0.150
O 2.105 1.526 -0.492
N -1.075 -2.524 1.018
C 1.075 1.027 0.184
O 0.910 1.085 1.369
N -0.214 -1.766 0.420
S -2.555 -1.781 0.989
N -2.089 -0.457 0.189
F 0.653 -0.205 -1.798

Harmonic vibrations (cm^-1): 16, 49, 93, 172, 244, 251, 334, 366, 421, 463, 552, 597, 622, 632, 697, 762, 793, 812, 874, 957, 1084, 1164, 1195, 1217, 1231, 1362, 1430, 1526, 1838, 3766
Zero-point energy: 1.582 eV
Entropy at 298.15 K (vibrations below 60 cm^-1 counted as 60): 408.0 J/(mol K)
Rotational constants (GHz): 2.088, 0.661, 0.626

**O=C(O)[C@@](F)(O[C@@H]1CCCN1)n1cc(/C=N\O)nn1, C9H12FN5O4**

31
C9H12FN5O4
H 1.656 -2.528 -1.045
O -3.146 -0.548 -0.177
O -0.023 -0.643 0.330
H 1.470 -2.254 1.400
H 1.455 5.155 2.926
N 1.796 5.240 1.103
C 0.855 3.369 -0.183
O -2.061 0.251 -1.943
H 0.422 -3.679 1.498
H -2.050 -2.761 -0.605
H -1.246 -1.948 1.369
N 0.070 1.760 -1.396
H -0.551 -4.617 -0.880
H 1.794 -4.196 -0.473
C 1.583 4.609 0.011
H -1.220 0.721 -2.117
N -1.063 -2.568 -0.631
C 0.191 2.527 0.684
O 1.218 4.581 2.194
F -1.485 0.574 1.507
C 0.718 -2.834 0.874
C -2.181 -0.026 -0.657
H -0.155 -3.573 -2.253
H 0.030 2.548 1.742
C 1.144 -3.326 -0.508
N 0.749 2.858 -1.447
C -0.521 -2.016 0.560
C -0.968 0.323 0.269
H 2.006 5.069 -0.871
N -0.287 1.553 -0.114
C -0.198 -3.622 -1.167

Harmonic vibrations (cm^-1): 18, 38, 52, 72, 105, 106, 117, 134, 165, 184, 201, 215, 247, 301, 323, 356, 362, 400, 420, 435, 495, 511, 546, 566, 607, 610, 663, 678, 724, 731, 751, 783, 836, 849, 850, 861, 893, 913, 916, 938, 944, 969, 974, 1009, 1048, 1060, 1079, 1110, 1118, 1149, 1183, 1196, 1215, 1229, 1260, 1265, 1279, 1301, 1309, 1333, 1336, 1351, 1355, 1390, 1407, 1413, 1463, 1473, 1480, 1488, 1502, 1540, 1572, 1707, 1845, 3013, 3062, 3073, 3096, 3114, 3133, 3143, 3209, 3339, 3460, 3623, 3842
Zero-point energy: 6.411 eV
Entropy at 298.15 K (vibrations below 60 cm^-1 counted as 60): 553.9 J/(mol K)
Rotational constants (GHz): 0.730, 0.211, 0.200

**O=C(O)[C@@](F)(O[C@H]1CCCN1)n1cc(/C=N/O)nn1, C9H12FN5O4**

31
C9H12FN5O4
C -2.471 -0.507 2.744
H 1.846 2.135 -1.158
O -1.105 1.081 0.501
O -2.181 1.419 -2.811
C -1.067 0.084 2.644
C 3.839 -0.077 -1.926
C -0.712 -0.125 1.180
H -2.762 -0.755 3.761
C -2.356 -1.735 1.853
H 0.349 -0.292 1.005
H -2.381 -0.595 -0.548
C -2.017 0.821 -1.788
H -1.871 -2.554 2.389
O -2.771 -0.171 -1.366
N 1.611 -1.078 -1.795
H -3.201 0.188 2.331
H -0.374 -0.495 3.256
H -0.994 1.130 2.924
H -0.954 -1.970 0.294
H 6.343 1.498 -1.941
O 5.902 0.656 -2.069
C -0.843 1.241 -0.844
C 2.412 0.020 -1.679
H 4.248 -1.036 -2.228
N 4.571 0.958 -1.785
N 0.386 0.582 -1.266
H -3.314 -2.087 1.476
N -1.513 -1.256 0.739
C 1.631 1.098 -1.330
F -0.633 2.559 -1.019
N 0.383 -0.736 -1.543

Harmonic vibrations (cm^-1): 16, 54, 61, 75, 87, 99, 102, 137, 144, 184, 219, 256, 271, 282, 334, 339, 373, 396, 416, 428, 440, 465, 514, 565, 616, 621, 664, 680, 716, 738, 771, 835, 841, 850, 874, 896, 926, 942, 956, 967, 984, 1000, 1010, 1030, 1050, 1062, 1076, 1108, 1126, 1153, 1172, 1202, 1214, 1230, 1258, 1260, 1272, 1290, 1304, 1330, 1338, 1343, 1360, 1394, 1405, 1448, 1451, 1472, 1487, 1503, 1529, 1540, 1598, 1689, 1853, 3012, 3039, 3063, 3074, 3100, 3110, 3137, 3147, 3155, 3309, 3566, 3841
Zero-point energy: 6.400 eV
Entropy at 298.15 K (vibrations below 60 cm^-1 counted as 60): 556.2 J/(mol K)
Rotational constants (GHz): 0.621, 0.227, 0.197

**O=C(O)[C@@H](/N=C/n1cccn1)O[C@H]1CC[C@@H](/C=C/C2CCC2)CC1, C18H25N3O3**

49
C18H25N3O3
H 4.393 0.016 -5.023
H -0.252 -0.791 -0.958
C -0.307 -0.006 7.632
C -1.702 2.199 -1.349
H 4.096 -1.731 -5.013
H -2.269 -1.240 1.993
C -0.956 1.732 -0.104
O 0.839 -2.259 1.934
H -1.728 -1.614 -0.457
N 0.243 1.380 5.922
C -1.463 0.376 0.341
H -2.231 1.530 -3.305
H -1.073 2.448 0.710
C -1.563 1.197 -2.503
H -0.424 -0.390 8.629
C 3.098 -0.550 -3.355
H -1.913 -0.920 -2.831
H 0.113 1.644 -0.314
H -1.137 -1.558 6.238
H 2.699 -1.482 -2.951
H 0.211 -0.827 -3.296
C 0.590 0.185 -3.417
O -0.714 0.021 1.506
C -2.034 -0.181 -2.038
H -1.333 3.178 -1.660
C -1.319 -0.652 -0.771
C -0.163 1.226 -3.061
C 1.959 0.292 -3.986
C -0.503 0.083 4.089
C 0.257 1.231 7.235
H -3.107 -0.122 -1.836
H 0.254 2.222 -3.197
O -1.049 -3.374 1.457
C -1.210 -1.080 2.213
N -0.330 0.241 5.460
H -0.120 0.914 3.508
H 1.663 -1.319 -5.430
N -1.067 -0.956 3.641
C 2.272 -0.421 -5.327
H 2.199 0.167 -6.240
H -2.522 0.460 0.626
H 3.722 -0.074 -2.602
C 3.671 -0.760 -4.772
C -0.491 -2.373 1.819
H 2.263 1.339 -4.045
C -0.674 -0.615 6.462
H -2.762 2.320 -1.112
H 0.669 2.010 7.852
H 1.209 -3.116 1.685

Harmonic vibrations (cm^-1): 4, 18, 26, 34, 37, 46, 69, 75, 89, 100, 115, 136, 153, 178, 184, 212, 240, 263, 301, 322, 324, 346, 355, 377, 400, 428, 452, 460, 496, 519, 522, 593, 618, 624, 640, 662, 683, 719, 775, 778, 791, 796, 801, 809, 846, 865, 868, 875, 904, 910, 913, 925, 929, 938, 951, 957, 982, 990, 993, 1000, 1004, 1009, 1041, 1054, 1058, 1073, 1091, 1101, 1106, 1111, 1118, 1130, 1133, 1162, 1200, 1203, 1205, 1223, 1230, 1234, 1253, 1256, 1258, 1266, 1273, 1284, 1297, 1301, 1320, 1325, 1332, 1342, 1347, 1365, 1375, 1376, 1383, 1389, 1392, 1399, 1401, 1402, 1427, 1439, 1481, 1487, 1489, 1491, 1495, 1502, 1512, 1516, 1567, 1716, 1728, 1818, 2970, 3005, 3026, 3033, 3040, 3044, 3048, 3050, 3052, 3058, 3068, 3076, 3082, 3093, 3096, 3109, 3114, 3118, 3127, 3133, 3183, 3255, 3273, 3292, 3772
Zero-point energy: 11.346 eV
Entropy at 298.15 K (vibrations below 60 cm^-1 counted as 60): 671.4 J/(mol K)
Rotational constants (GHz): 0.403, 0.091, 0.088